Conformers, computed (gas phase, atoms numbered as in the SMILES, hydrogens last, ±0.1 kcal/mol)

C#C/N=C\C=C\COC:

conformer  shape                                                    ΔE (kcal/mol)
1          N3-C4-C5-C6 180°; C5-C6-C7-O8 0°; C6-C7-O8-C9 -180°      0.00
2          N3-C4-C5-C6 -179°; C5-C6-C7-O8 -126°; C6-C7-O8-C9 71°    0.58
3          N3-C4-C5-C6 -178°; C5-C6-C7-O8 -8°; C6-C7-O8-C9 -82°     0.60
4          N3-C4-C5-C6 -180°; C5-C6-C7-O8 -130°; C6-C7-O8-C9 -177°  0.69
5          N3-C4-C5-C6 -179°; C5-C6-C7-O8 127°; C6-C7-O8-C9 81°     2.06

C#C/N=C/C=C/Cl:

conformer  shape              ΔE (kcal/mol)
1          N3-C4-C5-C6 -180°  0.00
2          N3-C4-C5-C6 -1°    2.08

C#C/N=C\C=C/Cl:

conformer  shape             ΔE (kcal/mol)
1          N3-C4-C5-C6 180°  0.00
2          N3-C4-C5-C6 55°   5.44